Computed forces (±0.9 kJ/mol/Å), one bond to hydrogen stretched or pressed. Atoms in the order of the SMILES, hydrogens last

molecule,bond,relaxed length (Å),length (Å),"force on H, away from its neighbour (kJ/mol/Å)",energy above the relaxed shape (kJ/mol)
C[Si](C)(C)c1cc(Oc2ccccc2)on1,C1–H17,1.090,1.308,-384.5,51.5
CC[C@H]1C=C(F)C1,C2–H12,1.093,1.421,-415.7,92.7